# Calculated conformers (isolated molecules, atoms numbered as in the SMILES, hydrogens last, ±0.4 kJ/mol)

## C[C@H](CS(=O)(=O)c1ccsc1)NN

conformer,shape,relative energy (kJ/mol)
1,C1-C2-C3-S4 -67°; C2-C3-S4-O5 69°; C3-S4-C7-C8 78°; C1-C2-N12-N13 176°; C2-N12-N13-H24 147°; hydrogen bond N13-H···O6 2.28 Å,0.0
2,C1-C2-C3-S4 163°; C2-C3-S4-O5 66°; C3-S4-C7-C8 83°; C1-C2-N12-N13 -72°; C2-N12-N13-H24 83°; hydrogen bond N12-H···O5 2.20 Å,4.8
3,C1-C2-C3-S4 74°; C2-C3-S4-O5 -78°; C3-S4-C7-C8 -78°; C1-C2-N12-N13 -167°; C2-N12-N13-H24 -158°,5.1
4,C1-C2-C3-S4 78°; C2-C3-S4-O5 -73°; C3-S4-C7-C8 82°; C1-C2-N12-N13 -167°; C2-N12-N13-H24 -159°,5.7
5,C1-C2-C3-S4 101°; C2-C3-S4-O5 -176°; C3-S4-C7-C8 -76°; C1-C2-N12-N13 -164°; C2-N12-N13-H24 24°,7.0

## C[C@H](CS(=O)(=O)c1onnc1S(N)(=O)=O)[C@@H]1C[C@@H](Cl)C1

conformer,shape,relative energy (kJ/mol)
1,C1-C2-C3-S4 68°; C2-C3-S4-O5 51°; C3-S4-C7-O8 104°; N10-C11-S12-N13 113°; C11-S12-N13-H27 61°; hydrogen bond N13-H···O5 2.10 Å,0.0
2,C1-C2-C3-S4 83°; C2-C3-S4-O5 -48°; C3-S4-C7-O8 76°; N10-C11-S12-N13 126°; C11-S12-N13-H27 62°; hydrogen bond N13-H···O5 2.05 Å,2.7
3,C1-C2-C3-S4 75°; C2-C3-S4-O5 61°; C3-S4-C7-O8 -101°; N10-C11-S12-N13 -114°; C11-S12-N13-H27 74°; hydrogen bond N13-H···O6 2.10 Å,2.7
4,C1-C2-C3-S4 135°; C2-C3-S4-O5 -172°; C3-S4-C7-O8 -74°; N10-C11-S12-N13 -126°; C11-S12-N13-H27 73°; hydrogen bond N13-H···O6 2.05 Å,5.5
5,C1-C2-C3-S4 -74°; C2-C3-S4-O5 -75°; C3-S4-C7-O8 102°; N10-C11-S12-N13 113°; C11-S12-N13-H27 -74°; hydrogen bond N13-H···O6 2.11 Å,8.1

## C[C@H](CS(C)(=O)=O)C1CCCCC1

conformer,shape,relative energy (kJ/mol)
1,C1-C2-C3-S4 175°; C2-C3-S4-C5 -164°; C1-C2-C8-C9 62°; C2 on C8 equatorial,0.0
2,C1-C2-C3-S4 73°; C2-C3-S4-C5 169°; C1-C2-C8-C9 58°; C2 on C8 equatorial,1.6
3,C1-C2-C3-S4 170°; C2-C3-S4-C5 91°; C1-C2-C8-C9 60°; C2 on C8 equatorial,3.4
4,C1-C2-C3-S4 -68°; C2-C3-S4-C5 176°; C1-C2-C8-C9 -57°; C2 on C8 equatorial,4.8
5,C1-C2-C3-S4 102°; C2-C3-S4-C5 -61°; C1-C2-C8-C9 60°; C2 on C8 equatorial,5.1

## C[C@H](CS(C)(=O)=O)N1[C@H](Cl)SC[C@@H](Cl)[C@]1(CN)C(F)(F)CC(F)F

conformer,shape,relative energy (kJ/mol)
1,C1-C2-C3-S4 88°; C2-C3-S4-C5 178°; C1-C2-N8-C9 50°; C13-C15-C16-N17 62°; C15-C16-N17-H40 140°; hydrogen bond N17-H···O7 2.21 Å,0.0
2,C1-C2-C3-S4 86°; C2-C3-S4-C5 176°; C1-C2-N8-C9 47°; C13-C15-C16-N17 59°; C15-C16-N17-H40 145°; hydrogen bond N17-H···O7 2.27 Å,4.9
3,C1-C2-C3-S4 59°; C2-C3-S4-C5 158°; C1-C2-N8-C9 66°; C13-C15-C16-N17 -174°; C15-C16-N17-H40 66°,9.7
4,C1-C2-C3-S4 73°; C2-C3-S4-C5 -94°; C1-C2-N8-C9 49°; C13-C15-C16-N17 -42°; C15-C16-N17-H40 153°; C2 on N8 equatorial; Cl10 on C9 axial; Cl14 on C13 axial; C16 on C15 equatorial; C18 on C15 axial,12.0
5,C1-C2-C3-S4 96°; C2-C3-S4-C5 -63°; C1-C2-N8-C9 69°; C13-C15-C16-N17 -155°; C15-C16-N17-H40 139°; hydrogen bond N17-H···O6 2.00 Å,15.7